Computed conformers (isolated molecules, atoms numbered as in the SMILES, hydrogens last, ±0.1 kcal/mol)

**C[C@H]1CC[C@](O)(CN)CC[C@@H]1CO[C@H]1CCCCNC1**

conformer	shape	ΔE (kcal/mol)
1	C4-C5-O6-H29 -156°; C4-C5-C7-N8 166°; C5-C7-N8-H32 -155°; C10-C11-C12-O13 -62°; C11-C12-O13-C14 -118°; hydrogen bond O6-H···N8 2.13 Å	0.00
2	C4-C5-O6-H29 -82°; C4-C5-C7-N8 71°; C5-C7-N8-H32 152°; C10-C11-C12-O13 58°; C11-C12-O13-C14 -172°; hydrogen bond O6-H···N8 2.10 Å	0.72
3	C4-C5-O6-H29 -158°; C4-C5-C7-N8 173°; C5-C7-N8-H32 79°; C10-C11-C12-O13 57°; C11-C12-O13-C14 178°; hydrogen bond O6-H···N8 2.18 Å	0.90
4	C4-C5-O6-H29 172°; C4-C5-C7-N8 52°; C5-C7-N8-H32 -71°; C10-C11-C12-O13 -60°; C11-C12-O13-C14 172°	1.39
5	C4-C5-O6-H29 -162°; C4-C5-C7-N8 170°; C5-C7-N8-H32 -158°; C10-C11-C12-O13 -63°; C11-C12-O13-C14 174°; hydrogen bond O6-H···N8 2.17 Å	1.97

**C=Cc1ccccc1C[C@]1(OCC)CCCC[C@H]1C**

conformer	shape	ΔE (kcal/mol)
1	C1-C2-C3-C4 39°; C7-C8-C9-C10 -52°; C8-C9-C10-O11 69°; C9-C10-O11-C12 57°; C10-O11-C12-C13 169°; C9 on C10 axial; O11 on C10 equatorial; C19 on C18 axial	0.00
2	C1-C2-C3-C4 37°; C7-C8-C9-C10 71°; C8-C9-C10-O11 -57°; C9-C10-O11-C12 -69°; C10-O11-C12-C13 173°; C9 on C10 equatorial; O11 on C10 axial; C19 on C18 equatorial	0.14
3	C1-C2-C3-C4 -34°; C7-C8-C9-C10 -77°; C8-C9-C10-O11 65°; C9-C10-O11-C12 67°; C10-O11-C12-C13 -167°; C9 on C10 equatorial; O11 on C10 axial; C19 on C18 equatorial	1.20
4	C1-C2-C3-C4 34°; C7-C8-C9-C10 -86°; C8-C9-C10-O11 48°; C9-C10-O11-C12 -90°; C10-O11-C12-C13 -107°; C9 on C10 axial; O11 on C10 equatorial; C19 on C18 axial	2.47
5	C1-C2-C3-C4 -39°; C7-C8-C9-C10 -50°; C8-C9-C10-O11 76°; C9-C10-O11-C12 63°; C10-O11-C12-C13 -116°; C9 on C10 axial; O11 on C10 equatorial; C19 on C18 axial	2.47

**CC(C)(C)[C@H]1CCN(O)C1**

conformer	shape	ΔE (kcal/mol)
1	C1-C2-C5-C6 64°; C7-N8-O9-H25 -124°	0.00
2	C1-C2-C5-C6 -177°; C7-N8-O9-H25 126°	0.10
3	C1-C2-C5-C6 176°; C7-N8-O9-H25 -124°	0.51

**CS[C@H]1CNC[C@H]1Oc1cn[nH]n1**

conformer	shape	ΔE (kcal/mol)
1	C1-S2-C3-C4 76°; C6-C7-O8-C9 -170°; C7-O8-C9-C10 -179°	0.00
2	C1-S2-C3-C4 78°; C6-C7-O8-C9 -75°; C7-O8-C9-C10 178°	0.81
3	C1-S2-C3-C4 -178°; C6-C7-O8-C9 -74°; C7-O8-C9-C10 179°	1.21
4	C1-S2-C3-C4 166°; C6-C7-O8-C9 -71°; C7-O8-C9-C10 -179°	1.64
5	C1-S2-C3-C4 167°; C6-C7-O8-C9 -165°; C7-O8-C9-C10 174°	1.99

**O=C/C=C(/[SiH3])C1CC1**

conformer	shape	ΔE (kcal/mol)
1	O1-C2-C3-C4 5°; C3-C4-C6-C7 161°	0.00
2	O1-C2-C3-C4 179°; C3-C4-C6-C7 -56°	0.55
3	O1-C2-C3-C4 1°; C3-C4-C6-C7 37°	3.40

**O=C/C=C(\[SiH3])C1CC1**

conformer	shape	ΔE (kcal/mol)
1	O1-C2-C3-C4 0°; C3-C4-C6-C7 -35°	0.00
2	O1-C2-C3-C4 -178°; C3-C4-C6-C7 -19°	2.00